Calculated geometry and vibrations (isolated molecules, Å, at the energy minimum):

**C=C/C=C/CO[C@@H](C=C)c1cccs1, C12H14OS**

Frequencies (harmonic, cm-1): 21, 38, 43, 77, 87, 123, 162, 170, 180, 214, 244, 291, 342, 394, 441, 447, 519, 537, 563, 601, 628, 660, 676, 715, 735, 784, 847, 852, 875, 915, 927, 935, 950, 951, 980, 985, 1015, 1025, 1036, 1058, 1082, 1099, 1113, 1153, 1199, 1207, 1238, 1270, 1306, 1316, 1324, 1327, 1332, 1363, 1395, 1405, 1446, 1459, 1478, 1498, 1574, 1651, 1693, 1708, 2990, 3023, 3096, 3135, 3146, 3147, 3158, 3159, 3173, 3202, 3222, 3244, 3252, 3259
Zero-point energy: 597 kJ/mol
Entropy at 298.15 K (vibrations below 60 cm^-1 counted as 60): 506.6 J/(mol K)
Rotational constants (GHz): 0.788, 0.414, 0.313

28
C=C/C=C/CO[C@@H](C=C)c1cccs1 C12H14OS
C 2.322 -1.831 -1.325
S 0.131 -3.014 -0.736
H -1.082 -0.147 -1.420
C -1.836 -2.322 2.634
C 0.188 3.562 -0.369
C -0.671 -1.818 2.234
C -0.491 -0.926 1.041
H -2.748 -2.096 2.105
H -1.887 -2.968 3.498
H -1.899 2.097 0.542
H 0.359 1.708 -1.488
H 1.841 -3.734 -2.317
C 1.267 4.161 -0.884
O -1.762 -0.680 0.469
C -1.733 0.230 -0.625
H 2.061 -0.073 0.007
C -1.304 1.603 -0.219
H -0.417 4.082 0.367
H 1.882 3.660 -1.621
C 1.669 -1.009 -0.364
C 1.595 -2.948 -1.623
C 0.472 -1.523 0.051
H 0.245 -2.051 2.764
H -0.041 0.019 1.373
H 1.558 5.157 -0.586
H -2.757 0.241 -0.996
C -0.237 2.223 -0.740
H 3.276 -1.604 -1.774

**C=CC[C@@H](C=C)OC/C=C/C(=C)C, C12H18O**

Frequencies (harmonic, cm-1): 22, 31, 40, 60, 82, 88, 144, 153, 175, 205, 219, 275, 317, 337, 361, 381, 408, 453, 468, 501, 532, 589, 634, 709, 715, 838, 861, 868, 912, 933, 936, 944, 948, 980, 998, 1006, 1017, 1020, 1025, 1046, 1058, 1068, 1098, 1142, 1145, 1195, 1252, 1268, 1296, 1311, 1318, 1326, 1331, 1355, 1358, 1376, 1398, 1416, 1450, 1460, 1465, 1489, 1490, 1499, 1505, 1662, 1692, 1697, 1703, 3002, 3028, 3036, 3038, 3089, 3092, 3098, 3133, 3135, 3136, 3138, 3145, 3146, 3149, 3163, 3231, 3236, 3236
Zero-point energy: 708 kJ/mol
Entropy at 298.15 K (vibrations below 60 cm^-1 counted as 60): 521.5 J/(mol K)
Rotational constants (GHz): 1.223, 0.347, 0.340

31
C=CC[C@@H](C=C)OC/C=C/C(=C)C C12H18O
H 0.696 -0.195 -3.088
O 1.567 0.074 -1.310
H -0.288 3.558 0.563
C 3.453 1.436 2.821
C -4.080 -1.034 -0.318
C 1.039 2.009 0.027
H -4.852 -1.693 0.056
H -4.313 0.020 -0.390
C -2.879 -1.503 -0.685
H 3.500 0.874 0.252
H -0.300 -1.952 -1.524
H 0.592 -0.008 0.515
C 2.660 0.571 2.192
C -0.076 2.498 0.563
H 1.761 2.670 -0.442
H -2.280 -3.362 -1.574
C -0.629 -0.920 -1.575
H 3.374 1.603 3.885
C -1.863 -0.578 -1.184
H -2.152 0.468 -1.233
H -0.804 1.844 1.028
H -1.683 -3.122 0.060
C -2.541 -2.961 -0.594
H 2.955 -0.772 0.559
C 2.716 0.281 0.726
C 0.372 0.070 -2.082
H -3.383 -3.527 -0.202
H 4.204 1.998 2.282
H 1.914 0.028 2.764
H -0.074 1.068 -2.113
C 1.393 0.553 0.020